**Calculated enthalpies of homolysis (gas phase, 298.15 K, ±0.6 kcal/mol)**

CCc1ccc2c(C(=O)O)c[nH]c2c1

bond,radicals formed,enthalpy of homolysis (kcal/mol)
C-C,[CH3] + [CH2]c1ccc2c(C(=O)O)c[nH]c2c1,77.0
C-C,[CH2]C + O=C(O)c1c[nH]c2c[c]ccc12,102.4
C-C,CCc1ccc2[c]c[nH]c2c1 + O=[C]O,116.9
C-O,CCc1ccc2c([C]=O)c[nH]c2c1 + [OH],108.8
C-H,[CH2]Cc1ccc2c(C(=O)O)c[nH]c2c1 + [H],101.7
C-H,C[CH]c1ccc2c(C(=O)O)c[nH]c2c1 + [H],87.2
C-H,CCc1[c]cc2c(C(=O)O)c[nH]c2c1 + [H],112.8
C-H,CCc1c[c]c2c(C(=O)O)c[nH]c2c1 + [H],114.6
O-H,CCc1ccc2c(C([O])=O)c[nH]c2c1 + [H],109.6
C-H,CCc1ccc2c(C(=O)O)[c][nH]c2c1 + [H],120.3
N-H,CCc1ccc2c(c1)[N]C=C2C(=O)O + [H],93.8
C-H,CCc1[c]c2[nH]cc(C(=O)O)c2cc1 + [H],113.6

CCc1ccc2c(C(=O)OC)c[nH]c2c1

bond,radicals formed,enthalpy of homolysis (kcal/mol)
C-C,[CH3] + [CH2]c1ccc2c(C(=O)OC)c[nH]c2c1,76.9
C-C,[CH2]C + COC(=O)c1c[nH]c2c[c]ccc12,102.3
C-C,CCc1ccc2[c]c[nH]c2c1 + CO[C]=O,117.4
C-O,CCc1ccc2c([C]=O)c[nH]c2c1 + C[O],99.4
C-O,CCc1ccc2c(C([O])=O)c[nH]c2c1 + [CH3],87.3
C-H,[CH2]Cc1ccc2c(C(=O)OC)c[nH]c2c1 + [H],102.1
C-H,C[CH]c1ccc2c(C(=O)OC)c[nH]c2c1 + [H],86.9
C-H,CCc1[c]cc2c(C(=O)OC)c[nH]c2c1 + [H],112.8
C-H,CCc1c[c]c2c(C(=O)OC)c[nH]c2c1 + [H],114.2
C-H,[CH2]OC(=O)c1c[nH]c2cc(CC)ccc12 + [H],98.7
C-H,CCc1ccc2c(C(=O)OC)[c][nH]c2c1 + [H],120.2
N-H,CCc1ccc2c(c1)[N]C=C2C(=O)OC + [H],93.1
C-H,CCc1[c]c2[nH]cc(C(=O)OC)c2cc1 + [H],113.6

CCc1ccc2c(C(C)(C)C)c[nH]c2c1

bond,radicals formed,enthalpy of homolysis (kcal/mol)
C-C,[CH3] + [CH2]c1ccc2c(C(C)(C)C)c[nH]c2c1,76.5
C-C,[CH2]C + CC(C)(C)c1c[nH]c2c[c]ccc12,102.2
C-C,CCc1ccc2[c]c[nH]c2c1 + C[C](C)C,106.5
C-C,CCc1ccc2c([C](C)C)c[nH]c2c1 + [CH3],77.0
C-H,[CH2]Cc1ccc2c(C(C)(C)C)c[nH]c2c1 + [H],101.7
C-H,C[CH]c1ccc2c(C(C)(C)C)c[nH]c2c1 + [H],86.5
C-H,CCc1[c]cc2c(C(C)(C)C)c[nH]c2c1 + [H],112.7
C-H,CCc1c[c]c2c(C(C)(C)C)c[nH]c2c1 + [H],111.7
C-H,[CH2]C(C)(C)c1c[nH]c2cc(CC)ccc12 + [H],101.9
C-H,CCc1ccc2c(C(C)(C)C)[c][nH]c2c1 + [H],118.6
N-H,CCc1ccc2c(c1)[N]C=C2C(C)(C)C + [H],89.6
C-H,CCc1[c]c2[nH]cc(C(C)(C)C)c2cc1 + [H],113.2

CCc1ccc2c(C(C)=O)c[nH]c2c1

bond,radicals formed,enthalpy of homolysis (kcal/mol)
C-C,[CH3] + [CH2]c1ccc2c(C(C)=O)c[nH]c2c1,77.0
C-C,[CH2]C + CC(=O)c1c[nH]c2c[c]ccc12,102.3
C-C,CCc1ccc2[c]c[nH]c2c1 + C[C]=O,107.8
C-C,CCc1ccc2c([C]=O)c[nH]c2c1 + [CH3],84.2
C-H,[CH2]Cc1ccc2c(C(C)=O)c[nH]c2c1 + [H],101.7
C-H,C[CH]c1ccc2c(C(C)=O)c[nH]c2c1 + [H],86.8
C-H,CCc1[c]cc2c(C(C)=O)c[nH]c2c1 + [H],112.8
C-H,CCc1c[c]c2c(C(C)=O)c[nH]c2c1 + [H],113.0
C-H,[CH2]C(=O)c1c[nH]c2cc(CC)ccc12 + [H],96.6
C-H,CCc1ccc2c(C(C)=O)[c][nH]c2c1 + [H],118.7
N-H,CCc1ccc2c(c1)[N]C=C2C(C)=O + [H],92.7
C-H,CCc1[c]c2[nH]cc(C(C)=O)c2cc1 + [H],113.5

CCc1ccc2c(C(C)C)c[nH]c2c1

bond,radicals formed,enthalpy of homolysis (kcal/mol)
C-C,[CH3] + [CH2]c1ccc2c(C(C)C)c[nH]c2c1,77.0
C-C,[CH2]C + CC(C)c1c[nH]c2c[c]ccc12,102.1
C-C,CCc1ccc2[c]c[nH]c2c1 + C[CH]C,108.1
C-C,C[CH]c1c[nH]c2cc(CC)ccc12 + [CH3],76.3
C-H,[CH2]Cc1ccc2c(C(C)C)c[nH]c2c1 + [H],101.6
C-H,C[CH]c1ccc2c(C(C)C)c[nH]c2c1 + [H],86.9
C-H,CCc1[c]cc2c(C(C)C)c[nH]c2c1 + [H],112.8
C-H,CCc1c[c]c2c(C(C)C)c[nH]c2c1 + [H],112.5
C-H,CCc1ccc2c([C](C)C)c[nH]c2c1 + [H],87.1
C-H,[CH2]C(C)c1c[nH]c2cc(CC)ccc12 + [H],101.9
C-H,CCc1ccc2c(C(C)C)[c][nH]c2c1 + [H],118.7
N-H,CCc1ccc2c(c1)[N]C=C2C(C)C + [H],89.5
C-H,CCc1[c]c2[nH]cc(C(C)C)c2cc1 + [H],113.2

CCc1ccc2c(C3CC3)c[nH]c2c1

bond,radicals formed,enthalpy of homolysis (kcal/mol)
C-C,[CH3] + [CH2]c1ccc2c(C3CC3)c[nH]c2c1,76.5
C-C,[CH2]C + [c]1ccc2c(C3CC3)c[nH]c2c1,102.1
C-C,CCc1ccc2[c]c[nH]c2c1 + [CH]1CC1,119.3
C-H,[CH2]Cc1ccc2c(C3CC3)c[nH]c2c1 + [H],101.5
C-H,C[CH]c1ccc2c(C3CC3)c[nH]c2c1 + [H],86.5
C-H,CCc1[c]cc2c(C3CC3)c[nH]c2c1 + [H],112.8
C-H,CCc1c[c]c2c(C3CC3)c[nH]c2c1 + [H],112.4
C-H,CCc1ccc2c([C]3CC3)c[nH]c2c1 + [H],97.1
C-H,CCc1ccc2c(C3[CH]C3)c[nH]c2c1 + [H],108.8
C-H,CCc1ccc2c(C3CC3)[c][nH]c2c1 + [H],119.1
N-H,CCc1ccc2c(c1)[N]C=C2C1CC1 + [H],87.4
C-H,CCc1[c]c2[nH]cc(C3CC3)c2cc1 + [H],113.3

CCc1ccc2c(CN)c[nH]c2c1

bond,radicals formed,enthalpy of homolysis (kcal/mol)
C-C,[CH3] + [CH2]c1ccc2c(CN)c[nH]c2c1,76.6
C-C,[CH2]C + NCc1c[nH]c2c[c]ccc12,102.1
C-C,CCc1ccc2[c]c[nH]c2c1 + [CH2]N,102.5
C-N,[CH2]c1c[nH]c2cc(CC)ccc12 + [NH2],72.6
C-H,[CH2]Cc1ccc2c(CN)c[nH]c2c1 + [H],101.5
C-H,C[CH]c1ccc2c(CN)c[nH]c2c1 + [H],86.5
C-H,CCc1[c]cc2c(CN)c[nH]c2c1 + [H],112.9
C-H,CCc1c[c]c2c(CN)c[nH]c2c1 + [H],112.4
C-H,CCc1ccc2c([CH]N)c[nH]c2c1 + [H],82.1
N-H,CCc1ccc2c(C[NH])c[nH]c2c1 + [H],100.2
C-H,CCc1ccc2c(CN)[c][nH]c2c1 + [H],119.1
N-H,CCc1ccc2c(c1)[N]C=C2CN + [H],90.0
C-H,CCc1[c]c2[nH]cc(CN)c2cc1 + [H],113.3

CCc1ccc2c(CO)c[nH]c2c1

bond,radicals formed,enthalpy of homolysis (kcal/mol)
C-C,[CH3] + [CH2]c1ccc2c(CO)c[nH]c2c1,76.7
C-C,[CH2]C + OCc1c[nH]c2c[c]ccc12,102.1
C-C,CCc1ccc2[c]c[nH]c2c1 + [CH2]O,107.0
C-O,[CH2]c1c[nH]c2cc(CC)ccc12 + [OH],81.4
C-H,[CH2]Cc1ccc2c(CO)c[nH]c2c1 + [H],101.5
C-H,C[CH]c1ccc2c(CO)c[nH]c2c1 + [H],87.0
C-H,CCc1[c]cc2c(CO)c[nH]c2c1 + [H],112.9
C-H,CCc1c[c]c2c(CO)c[nH]c2c1 + [H],113.3
C-H,CCc1ccc2c([CH]O)c[nH]c2c1 + [H],85.2
O-H,CCc1ccc2c(C[O])c[nH]c2c1 + [H],105.7
C-H,CCc1ccc2c(CO)[c][nH]c2c1 + [H],119.2
N-H,CCc1ccc2c(c1)[N]C=C2CO + [H],91.1
C-H,CCc1[c]c2[nH]cc(CO)c2cc1 + [H],113.4